Reaction enthalpies from bond strengths, calculated (gas phase, 298.15 K, bond dissociation enthalpies in kcal/mol, ±0.6 kcal/mol):

CC(=O)Nc1ccc2ccc(S)cc2n1 + O (water) → CO (methanol) + O=CNc1ccc2ccc(S)cc2n1
Broken: C-C in CC(=O)Nc1ccc2ccc(S)cc2n1 88.6, O-H in O (water) 118.6
Formed: C-O in CO (methanol) 91.8, C-H in O=CNc1ccc2ccc(S)cc2n1 94.3
ΔH = 207.2 - 186.1 = 21.1 kcal/mol

CC(=O)Oc1ccc2ccc(C(=O)O)cc2n1 + C (methane) → CC(C)=O (acetone) + O=C(O)c1ccc2ccc(O)nc2c1
Broken: C-O in CC(=O)Oc1ccc2ccc(C(=O)O)cc2n1 80.9, C-H in C (methane) 104.7
Formed: C-C in CC(C)=O (acetone) 84.2, O-H in O=C(O)c1ccc2ccc(O)nc2c1 98.1
ΔH = 185.6 - 182.3 = 3.3 kcal/mol